# Conformers, computed (isolated molecules, atoms numbered as in the SMILES, hydrogens last, ±0.004 eV)

## CP(C)[C@@H]1C[C@@H]2CCC[C@@H](F)C[C@H]2O1

conformer,shape,ΔE (eV)
1,C1-P2-C4-C5 172°,0.000
2,C1-P2-C4-C5 73°,0.027
3,C1-P2-C4-C5 -175°,0.035
4,C1-P2-C4-C5 -50°,0.113
5,C1-P2-C4-C5 53°,0.142

## CP(C)[C@@H]1C[C@@H]2CCC[C@H](F)C[C@@H]2O1

conformer,shape,ΔE (eV)
1,C1-P2-C4-C5 172°,0.000
2,C1-P2-C4-C5 -75°,0.039
3,C1-P2-C4-C5 172°,0.080
4,C1-P2-C4-C5 52°,0.093
5,C1-P2-C4-C5 174°,0.126

## CP(C)[C@@H]1C[C@@H]2CCC[C@H](F)C[C@H]2O1

conformer,shape,ΔE (eV)
1,C1-P2-C4-C5 173°,0.000
2,C1-P2-C4-C5 -70°,0.024
3,C1-P2-C4-C5 174°,0.042
4,C1-P2-C4-C5 -70°,0.070
5,C1-P2-C4-C5 52°,0.108

## CP(C)[C@@H]1C[C@@H]2CCC[C@@H]2N1

conformer,shape,ΔE (eV)
1,C1-P2-C4-C5 177°,0.000
2,C1-P2-C4-C5 -166°,0.014
3,C1-P2-C4-C5 68°,0.031
4,C1-P2-C4-C5 44°,0.053

## CP(C)[C@@H]1C[C@H]2CCC[C@@H]2N1

conformer,shape,ΔE (eV)
1,C1-P2-C4-C5 168°,0.000
2,C1-P2-C4-C5 -80°,0.012
3,C1-P2-C4-C5 46°,0.038
4,C1-P2-C4-C5 170°,0.073
5,C1-P2-C4-C5 41°,0.114

## CP(C)[C@@H]1C[C@H]2CCC[C@H]2N1

conformer,shape,ΔE (eV)
1,C1-P2-C4-C5 -166°,0.000
2,C1-P2-C4-C5 -168°,0.042
3,C1-P2-C4-C5 -65°,0.044
4,C1-P2-C4-C5 44°,0.070
5,C1-P2-C4-C5 73°,0.090